Electron affinities of radicals (computed, isolated molecules, 298.15 K, from a machine-learned potential, ±0.02 eV)

radical	anion	electron affinity (eV)
[NH]CC1CCOCC1	[NH-]CC1CCOCC1	0.870